Geometry and vibrations (computed, isolated molecules, Å, at the energy minimum)

**[SiH3]C1=CC1, C3H6Si**

Harmonic vibrations (cm^-1): 110, 182, 200, 504, 668, 676, 742, 889, 947, 961, 963, 987, 1013, 1055, 1100, 1149, 1523, 1740, 2260, 2261, 2266, 3078, 3155, 3277
Zero-point energy: 189.6 kJ/mol
Entropy at 298.15 K (vibrations below 60 cm^-1 counted as 60): 308.6 J/(mol K)
Rotational constants (GHz): 18.987, 3.390, 3.035

10
C3H6Si
H -0.203 -0.159 2.512
C 0.051 -0.131 -0.179
Si 0.775 0.201 1.470
H 0.518 -1.419 -2.006
H -2.084 -0.192 -0.927
H 2.006 -0.587 1.652
H 1.085 1.638 1.585
H -1.095 1.170 -1.634
C -1.097 0.206 -1.137
C 0.043 -0.727 -1.337

**[SiH3]C1=C[C@H]1c1cccs1, C7H8SSi**

Harmonic vibrations (cm^-1): 28, 61, 86, 164, 176, 223, 342, 379, 497, 548, 574, 606, 667, 680, 703, 739, 757, 796, 838, 868, 889, 913, 940, 960, 961, 977, 1037, 1053, 1090, 1115, 1194, 1262, 1372, 1407, 1481, 1573, 1737, 2263, 2267, 2270, 3110, 3207, 3222, 3255, 3268
Zero-point energy: 314.3 kJ/mol
Entropy at 298.15 K (vibrations below 60 cm^-1 counted as 60): 410.7 J/(mol K)
Rotational constants (GHz): 2.570, 0.641, 0.604

17
C7H8SSi
H -1.406 -0.448 -0.910
H -2.968 2.238 2.126
C 1.559 -0.595 -0.727
H 1.317 0.597 -2.667
C -1.404 0.318 -0.149
H -3.553 0.360 0.386
H 3.091 -2.306 0.697
C 1.121 0.792 -0.239
H 2.117 -3.188 -1.325
S -0.619 2.121 1.475
Si 1.895 -2.309 -0.163
C -2.562 0.752 0.553
C -2.286 1.729 1.467
C -0.266 0.973 0.244
H 0.736 -2.785 0.612
C 1.369 0.327 -1.628
H 1.859 1.422 0.248

**C#CC1=C[C@H](C(=O)O)C1, C7H6O2**

Harmonic vibrations (cm^-1): 34, 70, 143, 208, 231, 359, 418, 499, 514, 578, 615, 629, 637, 656, 750, 786, 867, 943, 975, 1004, 1036, 1122, 1161, 1183, 1208, 1218, 1272, 1302, 1404, 1477, 1632, 1818, 2161, 3079, 3086, 3146, 3223, 3463, 3770
Zero-point energy: 291.2 kJ/mol
Entropy at 298.15 K (vibrations below 60 cm^-1 counted as 60): 382.1 J/(mol K)
Rotational constants (GHz): 4.873, 0.847, 0.804

15
C7H6O2
H 2.678 2.647 -0.532
O 0.448 2.457 -0.927
H 1.514 -0.489 -1.328
H -0.880 -0.991 -1.691
C -0.668 -0.762 0.499
H -1.301 0.639 -1.093
H 1.313 -0.596 1.523
O 2.517 1.695 -0.525
C -2.566 -1.852 1.945
H -3.339 -2.291 2.525
C 0.820 0.079 -0.709
C 0.632 -0.477 0.693
C 1.195 1.533 -0.749
C -1.678 -1.351 1.296
C -0.685 -0.241 -0.928

**C#CC1=C[C@H](CC(=O)O)C1, C8H8O2**

Harmonic vibrations (cm^-1): 39, 56, 93, 155, 166, 239, 331, 361, 486, 511, 514, 535, 595, 629, 642, 653, 660, 833, 854, 887, 906, 958, 999, 1022, 1080, 1139, 1166, 1191, 1206, 1221, 1247, 1269, 1312, 1370, 1424, 1463, 1482, 1628, 1816, 2158, 3045, 3059, 3073, 3092, 3117, 3219, 3463, 3772
Zero-point energy: 365.7 kJ/mol
Entropy at 298.15 K (vibrations below 60 cm^-1 counted as 60): 410.8 J/(mol K)
Rotational constants (GHz): 4.018, 0.583, 0.560

18
C8H8O2
H 0.798 1.675 0.209
C 0.469 0.636 0.167
C 0.164 0.021 1.572
C -1.277 -0.053 1.099
H 2.204 -0.080 -3.778
H 0.640 -0.942 1.760
H -1.618 0.725 -0.967
H 2.428 -0.150 -0.314
H -4.291 -1.266 2.839
C 1.406 -0.178 -0.699
O 2.240 -0.458 -2.890
C -1.011 0.480 -0.108
H 0.341 0.685 2.416
C 1.439 0.308 -2.121
O 0.838 1.256 -2.554
H 1.108 -1.229 -0.711
C -3.425 -0.917 2.334
C -2.450 -0.513 1.747

**C#CC1=C[C@H](CN)C1, C7H9N**

Harmonic vibrations (cm^-1): 74, 106, 170, 221, 233, 288, 411, 445, 500, 517, 617, 629, 653, 777, 834, 872, 899, 947, 979, 1005, 1078, 1093, 1108, 1192, 1209, 1213, 1231, 1278, 1337, 1388, 1394, 1476, 1499, 1630, 1664, 2158, 3034, 3041, 3054, 3083, 3114, 3206, 3463, 3496, 3581
Zero-point energy: 372.0 kJ/mol
Entropy at 298.15 K (vibrations below 60 cm^-1 counted as 60): 372.6 J/(mol K)
Rotational constants (GHz): 7.272, 0.966, 0.914

17
C7H9N
C -0.727 0.240 -0.630
H -1.582 -0.101 -0.045
N -0.604 1.676 2.269
H 0.874 1.690 -0.070
C 0.295 0.661 1.732
C -0.034 -1.920 -2.045
C 0.496 0.708 0.226
H -0.460 -3.587 -3.525
H -1.514 1.601 1.832
H -0.256 2.601 2.054
C 0.187 -0.865 -1.127
H -1.064 0.940 -1.393
H 2.250 -0.826 -0.287
H 1.260 0.765 2.232
C 1.240 -0.455 -0.395
H -0.096 -0.321 2.005
C -0.266 -2.806 -2.832

**C#CC1=C[C@H](c2ccc(N)cc2)C1, C12H11N**

Harmonic vibrations (cm^-1): 27, 48, 96, 147, 179, 226, 265, 270, 324, 390, 404, 417, 497, 508, 539, 549, 618, 627, 635, 651, 655, 726, 740, 831, 837, 844, 864, 921, 944, 954, 974, 983, 1013, 1034, 1091, 1107, 1143, 1186, 1197, 1197, 1216, 1227, 1271, 1304, 1307, 1352, 1370, 1470, 1479, 1559, 1628, 1636, 1657, 1675, 2156, 3056, 3060, 3119, 3163, 3165, 3179, 3182, 3203, 3462, 3566, 3668
Zero-point energy: 507.1 kJ/mol
Entropy at 298.15 K (vibrations below 60 cm^-1 counted as 60): 444.8 J/(mol K)
Rotational constants (GHz): 2.624, 0.357, 0.330

24
C12H11N
H 3.845 -2.727 0.784
C 2.119 -0.937 0.076
H -0.509 2.969 -0.142
C 1.014 -0.150 -0.207
C -0.058 -0.058 0.682
C -1.268 0.767 0.356
H 0.984 0.406 -1.137
H 1.161 -2.122 3.097
H -2.829 3.320 -4.601
C -2.187 2.347 -2.653
C -1.802 1.708 -1.449
C 0.019 -0.782 1.869
C -2.532 2.859 -3.692
H 3.163 -3.156 2.234
H -1.673 -0.496 -1.450
H -0.796 -0.727 2.579
H -3.168 0.128 -0.703
C -2.115 0.331 -0.896
C 1.122 -1.574 2.164
H -1.888 0.877 1.248
N 3.329 -2.405 1.585
C 2.187 -1.663 1.268
H 2.943 -0.987 -0.625
C -1.060 2.072 -0.387